# Calculated acidities of CSc1snnc1NS(=O)(=O)c1nn[nH]n1 (gas phase, 298.15 K, from a machine-learned potential, ±3 kJ/mol)

| ion formed | atom | deprotonation enthalpy (kJ/mol) |
| --- | --- | --- |
| CSc1snnc1NS(=O)(=O)c1nn[n-]n1 | N | 1294.1 |
| CSc1snnc1[N-]S(=O)(=O)c1nn[nH]n1 | N | 1336.1 |